# Computed acidities (gas phase, 298.15 K, from a machine-learned potential, ±2 kJ/mol)

## COc1cc(S(C)(=O)=O)no1

ion formed: atom, deprotonation enthalpy (kJ/mol)
[CH2-]S(=O)(=O)c1cc(OC)on1: C, 1500.2

## CC(=O)OCCC(O)Br

[CH2-]C(=O)OCCC(O)Br: C, 1534.8

## CC(C)C1(C(=O)C2CCCCC2)CCCOC1

CC(C)C1(C(=O)[C-]2CCCCC2)CCCOC1: C, 1515.9

## NC(=O)c1ccncc1

[NH-]C(=O)c1ccncc1: N, 1454.4

## N#CC1Cc2nc(F)[nH]c21

N#CC1Cc2nc(F)[n-]c21: N, 1370.2
N#C[C-]1Cc2nc(F)[nH]c21: C, 1495.1

## COCC(=O)N(C)CN

CO[CH-]C(=O)N(C)CN: C, 1552.6
COCC(=O)N(C)C[NH-]: N, 1582.6

## CSc1cccc(NC(=O)COC(C)=O)c1

CSc1cccc([N-]C(=O)COC(C)=O)c1: N, 1424.1
[CH2-]C(=O)OCC(=O)Nc1cccc(SC)c1: C, 1468.7
CSc1cccc(NC(=O)[CH-]OC(C)=O)c1: C, 1505.3

## Nc1cccc2cc(Cc3ccccc3)[nH]c12

Nc1cccc2cc(Cc3ccccc3)[n-]c12: N, 1441.2
[NH-]c1cccc2cc(Cc3ccccc3)[nH]c12: N, 1510.3

## O=CC=CC(O)C1CCC1

O=CC=CC([O-])C1CCC1: O, 1498.7

## O=[N+]([O-])c1nc(S)cs1

O=[N+]([O-])c1nc([S-])cs1: S, 1362.9